Bond dissociation enthalpy by substituent, computed (gas phase, 298.15 K, ±0.5 kcal/mol)

substituent,molecule,product,bond dissociation enthalpy (kcal/mol)
bromo,CC(=O)NCC(C)Br,[CH2]C(Br)CNC(C)=O + [H],100.2
mercapto,CC(=O)NCC(C)S,[CH2]C(S)CNC(C)=O + [H],101.1
tert-butyl,CC(=O)NCC(C)C(C)(C)C,[CH2]C(CNC(C)=O)C(C)(C)C + [H],101.1
methylthio,CSC(C)CNC(C)=O,[CH2]C(CNC(C)=O)SC + [H],101.3
H,CCCNC(C)=O,[CH2]CCNC(C)=O + [H],101.4
ethyl,CCC(C)CNC(C)=O,[CH2]C(CC)CNC(C)=O + [H],101.4
phenyl,CC(=O)NCC(C)c1ccccc1,[CH2]C(CNC(C)=O)c1ccccc1 + [H],101.5
isopropyl,CC(=O)NCC(C)C(C)C,[CH2]C(CNC(C)=O)C(C)C + [H],101.5
acetyl,CC(=O)NCC(C)C(C)=O,[CH2]C(CNC(C)=O)C(C)=O + [H],101.5
methylsulfonyl,CC(=O)NCC(C)S(C)(=O)=O,[CH2]C(CNC(C)=O)S(C)(=O)=O + [H],101.6
carbamoyl,CC(=O)NCC(C)C(N)=O,[CH2]C(CNC(C)=O)C(N)=O + [H],101.6
methyl,CC(=O)NCC(C)C,[CH2]C(C)CNC(C)=O + [H],101.7
cyclopropyl,CC(=O)NCC(C)C1CC1,[CH2]C(CNC(C)=O)C1CC1 + [H],101.8
benzyl,CC(=O)NCC(C)Cc1ccccc1,[CH2]C(CNC(C)=O)Cc1ccccc1 + [H],101.8
aminomethyl,CC(=O)NCC(C)CN,[CH2]C(CN)CNC(C)=O + [H],101.8
hydroxymethyl,CC(=O)NCC(C)CO,[CH2]C(CO)CNC(C)=O + [H],101.8
dimethoxyphosphoryl,COP(=O)(OC)C(C)CNC(C)=O,[CH2]C(CNC(C)=O)P(=O)(OC)OC + [H],101.9
chloro,CC(=O)NCC(C)Cl,[CH2]C(Cl)CNC(C)=O + [H],101.9
methoxy,COC(C)CNC(C)=O,[CH2]C(CNC(C)=O)OC + [H],101.9
formyl,CC(=O)NCC(C)C=O,[CH2]C(C=O)CNC(C)=O + [H],102.0
vinyl,C=CC(C)CNC(C)=O,[CH2]C(C=C)CNC(C)=O + [H],102.0
dimethylamino,CC(=O)NCC(C)N(C)C,[CH2]C(CNC(C)=O)N(C)C + [H],102.1
amino,CC(=O)NCC(C)N,[CH2]C(N)CNC(C)=O + [H],102.1
methoxycarbonyl,COC(=O)C(C)CNC(C)=O,[CH2]C(CNC(C)=O)C(=O)OC + [H],102.4
carboxy,CC(=O)NCC(C)C(=O)O,[CH2]C(CNC(C)=O)C(=O)O + [H],102.5
methylperoxy,COOC(C)CNC(C)=O,[CH2]C(CNC(C)=O)OOC + [H],102.6
ethynyl,C#CC(C)CNC(C)=O,C#CC([CH2])CNC(C)=O + [H],102.6
hydroperoxy,CC(=O)NCC(C)OO,[CH2]C(CNC(C)=O)OO + [H],102.6
hydroxy,CC(=O)NCC(C)O,[CH2]C(O)CNC(C)=O + [H],102.6
trifluoromethyl,CC(=O)NCC(C)C(F)(F)F,[CH2]C(CNC(C)=O)C(F)(F)F + [H],102.7
nitrosooxy,CC(=O)NCC(C)ON=O,[CH2]C(CNC(C)=O)ON=O + [H],102.9
cyano,CC(=O)NCC(C)C#N,[CH2]C(C#N)CNC(C)=O + [H],102.9
acetamido,CC(=O)NCC(C)NC(C)=O,[CH2]C(CNC(C)=O)NC(C)=O + [H],103.0
fluoro,CC(=O)NCC(C)F,[CH2]C(F)CNC(C)=O + [H],103.2
acetoxy,CC(=O)NCC(C)OC(C)=O,[CH2]C(CNC(C)=O)OC(C)=O + [H],103.2
nitro,CC(=O)NCC(C)[N+](=O)[O-],[CH2]C(CNC(C)=O)[N+](=O)[O-] + [H],103.2

substituent,molecule,product,bond dissociation enthalpy (kcal/mol)
ethyl,CCCSCCN,CCCS[CH]CN + [H],92.6
amino,NCCSCN,NC[CH]SCN + [H],92.8
tert-butyl,CC(C)(C)CSCCN,CC(C)(C)CS[CH]CN + [H],93.1
benzyl,NCCSCCc1ccccc1,NC[CH]SCCc1ccccc1 + [H],93.1
cyclopropyl,NCCSCC1CC1,NC[CH]SCC1CC1 + [H],93.2
H,CSCCN,CS[CH]CN + [H],93.3
hydroxy,NCCSCO,NC[CH]SCO + [H],93.4
methyl,CCSCCN,CCS[CH]CN + [H],93.4
isopropyl,CC(C)CSCCN,CC(C)CS[CH]CN + [H],93.4
aminomethyl,NCCSCCN,NC[CH]SCCN + [H],93.5
methoxycarbonyl,COC(=O)CSCCN,COC(=O)CS[CH]CN + [H],93.8
carbamoyl,NCCSCC(N)=O,NC[CH]SCC(N)=O + [H],93.8
hydroxymethyl,NCCSCCO,NC[CH]SCCO + [H],93.8
carboxy,NCCSCC(=O)O,NC[CH]SCC(=O)O + [H],93.8
cyanomethyl,N#CCCSCCN,N#CCCS[CH]CN + [H],93.9
vinyl,C=CCSCCN,C=CCS[CH]CN + [H],94.0
chloro,NCCSCCl,NC[CH]SCCl + [H],94.1
dimethylamino,CN(C)CSCCN,CN(C)CS[CH]CN + [H],94.1
4-methoxyphenyl,COc1ccc(CSCCN)cc1,COc1ccc(CS[CH]CN)cc1 + [H],94.2
formyl,NCCSCC=O,NC[CH]SCC=O + [H],94.2
methoxy,COCSCCN,COCS[CH]CN + [H],94.2
acetyl,CC(=O)CSCCN,CC(=O)CS[CH]CN + [H],94.3
methylthio,CSCSCCN,CSCS[CH]CN + [H],94.3
ethynyl,C#CCSCCN,C#CCS[CH]CN + [H],94.4
cyano,N#CCSCCN,N#CCS[CH]CN + [H],94.5
mercapto,NCCSCS,NC[CH]SCS + [H],94.5
acetamido,CC(=O)NCSCCN,CC(=O)NCS[CH]CN + [H],94.5
fluoro,NCCSCF,NC[CH]SCF + [H],94.6
acetoxy,CC(=O)OCSCCN,CC(=O)OCS[CH]CN + [H],94.7
phenyl,NCCSCc1ccccc1,NC[CH]SCc1ccccc1 + [H],94.9
bromo,NCCSCBr,NC[CH]SCBr + [H],95.1
methylsulfonyl,CS(=O)(=O)CSCCN,CS(=O)(=O)CS[CH]CN + [H],95.1
trifluoromethyl,NCCSCC(F)(F)F,NC[CH]SCC(F)(F)F + [H],95.4
nitro,NCCSC[N+](=O)[O-],NC[CH]SC[N+](=O)[O-] + [H],95.8

substituent,molecule,product,bond dissociation enthalpy (kcal/mol)
dimethylamino,CN(C)c1cc(S)n[nH]1,CN(C)C1=CC(S)=N[N]1 + [H],84.0
amino,Nc1cc(S)n[nH]1,NC1=CC(S)=N[N]1 + [H],86.7
hydroxy,Oc1cc(S)n[nH]1,OC1=CC(S)=N[N]1 + [H],89.6
methoxy,COc1cc(S)n[nH]1,COC1=CC(S)=N[N]1 + [H],91.0
methylthio,CSc1cc(S)n[nH]1,CSC1=CC(S)=N[N]1 + [H],91.8
acetamido,CC(=O)Nc1cc(S)n[nH]1,CC(=O)NC1=CC(S)=N[N]1 + [H],92.1
fluoro,Fc1cc(S)n[nH]1,FC1=CC(S)=N[N]1 + [H],94.0
phenyl,Sc1cc(-c2ccccc2)[nH]n1,SC1=N[N]C(c2ccccc2)=C1 + [H],94.1
vinyl,C=Cc1cc(S)n[nH]1,C=CC1=CC(S)=N[N]1 + [H],94.2
acetoxy,CC(=O)Oc1cc(S)n[nH]1,CC(=O)OC1=CC(S)=N[N]1 + [H],94.8
cyclopropyl,Sc1cc(C2CC2)[nH]n1,SC1=N[N]C(C2CC2)=C1 + [H],95.4
chloro,Sc1cc(Cl)[nH]n1,SC1=N[N]C(Cl)=C1 + [H],95.8
tert-butyl,CC(C)(C)c1cc(S)n[nH]1,CC(C)(C)C1=CC(S)=N[N]1 + [H],96.0
bromo,Sc1cc(Br)[nH]n1,SC1=N[N]C(Br)=C1 + [H],96.3
isopropyl,CC(C)c1cc(S)n[nH]1,CC(C)C1=CC(S)=N[N]1 + [H],96.5
ethyl,CCc1cc(S)n[nH]1,CCC1=CC(S)=N[N]1 + [H],96.5
methyl,Cc1cc(S)n[nH]1,CC1=CC(S)=N[N]1 + [H],96.7
ethynyl,C#Cc1cc(S)n[nH]1,C#CC1=CC(S)=N[N]1 + [H],97.2
carbamoyl,NC(=O)c1cc(S)n[nH]1,NC(=O)C1=CC(S)=N[N]1 + [H],97.4
hydroxymethyl,OCc1cc(S)n[nH]1,OCC1=CC(S)=N[N]1 + [H],97.8
benzyl,Sc1cc(Cc2ccccc2)[nH]n1,SC1=N[N]C(Cc2ccccc2)=C1 + [H],98.0
aminomethyl,NCc1cc(S)n[nH]1,NCC1=CC(S)=N[N]1 + [H],98.1
cyano,N#Cc1cc(S)n[nH]1,N#CC1=CC(S)=N[N]1 + [H],98.1
H,Sc1cc[nH]n1,SC1=N[N]C=C1 + [H],98.8
methylsulfonyl,CS(=O)(=O)c1cc(S)n[nH]1,CS(=O)(=O)C1=CC(S)=N[N]1 + [H],99.5
trifluoromethyl,FC(F)(F)c1cc(S)n[nH]1,FC(F)(F)C1=CC(S)=N[N]1 + [H],99.7
formyl,O=Cc1cc(S)n[nH]1,O=CC1=CC(S)=N[N]1 + [H],100.1
acetyl,CC(=O)c1cc(S)n[nH]1,CC(=O)C1=CC(S)=N[N]1 + [H],100.1
nitro,O=[N+]([O-])c1cc(S)n[nH]1,O=[N+]([O-])C1=CC(S)=N[N]1 + [H],100.7
methoxycarbonyl,COC(=O)c1cc(S)n[nH]1,COC(=O)C1=CC(S)=N[N]1 + [H],101.7
carboxy,O=C(O)c1cc(S)n[nH]1,O=C(O)C1=CC(S)=N[N]1 + [H],101.8